Computed enthalpies of isomers (gas phase, 298.15 K):

C10H12F2 (±0.5 kcal/mol):

isomer: ΔH relative to the lowest isomer listed (kcal/mol)
Cc1ccc([C@@H](F)CCF)cc1: 5.5
CC[C@@H](F)Cc1ccc(F)cc1: 4.3
FC(F)CCCc1ccccc1: 0.0
FCCCCc1ccc(F)cc1: 8.4

C11H16ClN5OS (±0.3 kcal/mol):

O=C(Cl)[C@@H](N/C=N/[C@@H]1CCCCNC1)c1ncsn1: 0.0
O=C(Cl)[C@@H](N/C=N\[C@@H]1CCCCNC1)c1ncsn1: 5.7
O=C(Cl)[C@@H](N/C=N/[C@H]1CCCCNC1)c1ncsn1: 0.2
O=C(Cl)[C@@H](N/C=N\[C@H]1CCCCNC1)c1ncsn1: 5.6

C14H18F3N3O3 (±1 kcal/mol):

CNc1ccc(NO)cc1C(=O)N[C@@H]1CCC[C@@H]1OC(F)(F)F: 35.2
CCC(=O)N[C@@H]1C[C@@H](OC(F)(F)F)C[C@H]1[C@H](O)c1cccnn1: 18.2
Cc1c(N)ccc(NC[C@@H]2CC[C@@H](C(=O)O)N2)c1OC(F)(F)F: 0.0
COC(=O)c1cc2c(cc1NN)NCCC[C@@]2(C)OC(F)(F)F: 23.3
CCOc1nnccc1C(=O)[C@@H]1CNC[C@H](OC(F)(F)F)[C@H]1C: 40.7

C8H14FNO (±0.5 kcal/mol):

C[C@@H]1[C@@H](C(N)=O)CCC[C@@H]1F: 0.0
CC(C)[C@@H]1CCN(F)C(=O)C1: 59.9
CC(C)(C)CC(=O)/N=C/CF: 34.0
CN(C)[C@@H]1CCC(=O)[C@@H](F)C1: 37.3
C=C[C@@H](OC/C=C/F)N(C)C: 77.3

C5H6BrN (±0.17 kcal/mol):

CC#CC/N=C\Br: 0.0
CC#CC/N=C/Br: 3.1

C16H28N4OSSi (±1 kcal/mol):

C[Si](C)(c1ncns1)[C@@](N)(CN)C(=O)[C@H]1CCC[C@@H]2CC[C@H]2C1: 0.0
C[C@@H]1CCCO[C@@H]1[C@@H](CNN)[C@H](C#Cc1nncs1)[Si](C)(C)C: 62.6

C15H13N3 (±0.8 kcal/mol):

c1cnc(CCc2cc3ccccc3cn2)nc1: 13.0
Nc1cccc(Nc2cccc3ccccc23)n1: 0.0
C[C@@H](c1cncnc1)c1cccc2ncccc12: 17.9
c1ccc2cc(CNc3ccncn3)ccc2c1: 9.0

C8H10F2O (±0.2 kcal/mol):

FC(F)[C@@H]1CCC=C1[C@H]1CO1: 0.0
FC(F)[C@@H]1CCC=C1[C@@H]1CO1: 1.7